Calculated electron affinities of radicals (isolated molecules, 298.15 K, from a machine-learned potential, ±2 kJ/mol)

| radical | anion | electron affinity (kJ/mol) |
| --- | --- | --- |
| CC(C)(C)C1CC([O])CN1 | CC(C)(C)C1CC([O-])CN1 | 201.0 |
| CC(C)(C)C1CC(O)C[N]1 | CC(C)(C)C1CC(O)C[N-]1 | 119.4 |